Conformers of O=C(N[C@@]12CCCC[C@@H]1CNCC2)c1ccncn1, computed (isolated molecules, atoms numbered as in the SMILES, hydrogens last, from a machine-learned potential, ±0.1 kcal/mol)

{"conformer": "1", "shape": "O1-C2-N3-C4 -3°; C2-N3-C4-C5 60°; O1-C2-C14-C15 0°; N3 on C4 axial; C13 on C4 equatorial; C10 on C9 axial; N3 on C4 equatorial; C5 on C4 axial; C8 on C9 equatorial; hydrogen bond N3-H···N19 2.16 Å", "delta_e_kcal_per_mol": 0.00}
{"conformer": "2", "shape": "O1-C2-N3-C4 3°; C2-N3-C4-C5 -177°; O1-C2-C14-C15 1°; N3 on C4 axial; C13 on C4 equatorial; C10 on C9 axial; N3 on C4 equatorial; C5 on C4 axial; C8 on C9 equatorial; hydrogen bond N3-H···N19 2.14 Å", "delta_e_kcal_per_mol": 0.94}
{"conformer": "3", "shape": "O1-C2-N3-C4 -2°; C2-N3-C4-C5 178°; O1-C2-C14-C15 -1°", "delta_e_kcal_per_mol": 6.08}
{"conformer": "4", "shape": "O1-C2-N3-C4 3°; C2-N3-C4-C5 59°; O1-C2-C14-C15 0°; hydrogen bond N3-H···N19 2.17 Å", "delta_e_kcal_per_mol": 6.12}